Computed enthalpies of isomers (isolated molecules, 298.15 K, from a machine-learned potential, ±0.2 kcal/mol)

C4H10O2S:

{"isomer": "CS[C@@H](O)[C@H](C)O", "enthalpy_above_the_lowest_of_these_kcal_per_mol": 0.5}
{"isomer": "CS[C@@H](O)[C@@H](C)O", "enthalpy_above_the_lowest_of_these_kcal_per_mol": 0.0}

C12H16O2S:

{"isomer": "COC(=O)[C@H]1CC[C@@H](c2cccs2)CC1", "enthalpy_above_the_lowest_of_these_kcal_per_mol": 0.5}
{"isomer": "COC(=O)[C@H]1CC[C@H](c2cccs2)CC1", "enthalpy_above_the_lowest_of_these_kcal_per_mol": 0.0}

C9H10:

{"isomer": "C#C/C=C/C=C\\C1CC1", "enthalpy_above_the_lowest_of_these_kcal_per_mol": 2.0}
{"isomer": "C#C/C=C\\C=C/C1CC1", "enthalpy_above_the_lowest_of_these_kcal_per_mol": 1.9}
{"isomer": "C#C/C=C/C=C/C1CC1", "enthalpy_above_the_lowest_of_these_kcal_per_mol": 0.3}
{"isomer": "C#C/C=C\\C=C\\C1CC1", "enthalpy_above_the_lowest_of_these_kcal_per_mol": 0.0}

C8H13N5OS2:

{"isomer": "NC(=O)[C@@H]1CCN[C@@H]1SCNc1ncns1", "enthalpy_above_the_lowest_of_these_kcal_per_mol": 2.1}
{"isomer": "NC(=O)[C@@H]1CCN[C@H]1SCNc1ncns1", "enthalpy_above_the_lowest_of_these_kcal_per_mol": 0.0}